# Calculated electron affinities of radicals (isolated molecules, 298.15 K, machine-learned potential, ±1.9 kJ/mol)

radical: anion; electron affinity (kJ/mol)
[NH]c1c[nH]c(CN)n1: [NH-]c1c[nH]c(CN)n1; 87
[NH]c1c[nH]c(Cl)n1: [NH-]c1c[nH]c(Cl)n1; 120
[NH]Cc1nc(N)c[nH]1: [NH-]Cc1nc(N)c[nH]1; 133
NCc1nc([S])c[nH]1: NCc1nc([S-])c[nH]1; 179
NCC1=NC(N)=C[N]1: NCc1nc(N)c[n-]1; 194
NC1=C[N]C(Cl)=N1: Nc1c[n-]c(Cl)n1; 219
NCC1=NC(S)=C[N]1: NCc1nc(S)c[n-]1; 256
NCC1=NC(F)=C[N]1: NCc1nc(F)c[n-]1; 263